Calculated forces (±0.009 eV/Å), one bond to hydrogen stretched or pressed. Atoms in the order of the SMILES, hydrogens last

molecule,bond,relaxed length (Å),length (Å),"force on H, away from its neighbour (eV/Å)",energy above the relaxed shape (eV)
C=CC[C@@H]1N[C@H]1Br,C1–H8,1.08,0.99,3.98,0.16
CCC(=N)OCOc1ccccc1,C1–H15,1.09,0.96,6.43,0.37
C=NOC(=O)CCl,C1–H8,1.07,0.98,3.93,0.16
C=CCCOC(=O)/C=C\[SiH3],C8–H18,1.08,1.40,-4.73,1.04
O=C(O)Cc1cccc([C@@H]2CO2)c1,C13–H23,1.09,0.96,6.64,0.38
COC[C@@H](Cc1cccs1)OC(C)=O,C13–H27,1.09,1.20,-2.68,0.16